Computed effects of one substituent (isolated molecules, 298.15 K, ±2 kJ/mol)

Bond dissociation enthalpy:

substituent: molecule, product, bond dissociation enthalpy (kJ/mol)
vinyl: C=CCNS(=O)(=O)c1cccc(Cl)c1, [CH2]C=C + [NH]S(=O)(=O)c1cccc(Cl)c1, 315
amino: NCNS(=O)(=O)c1cccc(Cl)c1, [CH2]N + [NH]S(=O)(=O)c1cccc(Cl)c1, 356
acetyl: CC(=O)CNS(=O)(=O)c1cccc(Cl)c1, [CH2]C(C)=O + [NH]S(=O)(=O)c1cccc(Cl)c1, 358
cyclopropyl: O=S(=O)(NCC1CC1)c1cccc(Cl)c1, [NH]S(=O)(=O)c1cccc(Cl)c1 + [CH2]C1CC1, 369
chloro: O=S(=O)(NCCl)c1cccc(Cl)c1, [NH]S(=O)(=O)c1cccc(Cl)c1 + [CH2]Cl, 372

trifluoromethyl: CN(CC(F)(F)F)N=O, [CH3] + O=N[N]CC(F)(F)F, 291
carboxymethyl: CN(CCC(=O)O)N=O, [CH3] + O=N[N]CCC(=O)O, 294
bromo: CN(CBr)N=O, [CH3] + O=N[N]CBr, 299
methylsulfonyl: CN(CS(C)(=O)=O)N=O, [CH3] + CS(=O)(=O)C[N]N=O, 300
methylsulfinyl: CN(CS(C)=O)N=O, [CH3] + CS(=O)C[N]N=O, 300

Proton affinity:

substituent: molecule, product, proton affinity (kJ/mol)
carboxy: CSc1ncccc1C(=O)O, CSc1[nH+]cccc1C(=O)O, 925
methoxycarbonyl: COC(=O)c1cccnc1SC, COC(=O)c1ccc[nH+]c1SC, 936
hydroxymethyl: CSc1ncccc1CO, CSc1[nH+]cccc1CO, 945
methoxy: COc1cccnc1SC, COc1ccc[nH+]c1SC, 952
tert-butyl: CSc1ncccc1C(C)(C)C, CSc1[nH+]cccc1C(C)(C)C, 953